Bond strengths, computed (gas phase, 298.15 K, machine-learned potential, ±0.02 eV)

NCC1COC(=O)C1CF

bond	radicals formed	bond dissociation enthalpy (eV)
C-N	[NH2] + [CH2]C1COC(=O)C1CF	3.740
C-C	[CH2]N + O=C1OC[CH]C1CF	3.587
C-C	NCC1[CH]C(=O)OC1 + [CH2]F	3.788
C-F	[CH2]C1C(=O)OCC1CN + [F]	4.893
N-H	[NH]CC1COC(=O)C1CF + [H]	4.330
C-H	N[CH]C1COC(=O)C1CF + [H]	3.972
C-H	NC[C]1COC(=O)C1CF + [H]	4.229
C-H	NCC1[CH]OC(=O)C1CF + [H]	4.197
C-H	NCC1COC(=O)[C]1CF + [H]	4.065
C-H	NCC1COC(=O)C1[CH]F + [H]	4.349

CCCN=NC

bond	radicals formed	bond dissociation enthalpy (eV)
C-C	[CH3] + [CH2]CN=NC	3.907
C-C	[CH2]C + [CH2]N=NC	3.353
C-N	[CH2]CC + CN=[N]	2.349
C-N	CCCN=[N] + [CH3]	2.308
C-H	[CH2]CCN=NC + [H]	4.405
C-H	C[CH]CN=NC + [H]	4.307
C-H	CC[CH]N=NC + [H]	3.690
C-H	[CH2]N=NCCC + [H]	3.864

N#Cc1cccnc1C(N)=O

bond	radicals formed	bond dissociation enthalpy (eV)
C-C	[C]#N + NC(=O)c1[c]cccn1	5.663
C-C	N#Cc1[c]nccc1 + N[C]=O	4.200
C-N	N#Cc1cccnc1[C]=O + [NH2]	4.526
C-H	N#Cc1[c]ccnc1C(N)=O + [H]	4.963
C-H	N#Cc1c[c]cnc1C(N)=O + [H]	4.963
C-H	N#Cc1cc[c]nc1C(N)=O + [H]	4.716
N-H	N#Cc1cccnc1C([NH])=O + [H]	5.067